Conformers (calculated, gas phase, atoms numbered as in the SMILES, hydrogens last, ±0.1 kcal/mol)

CN(CO[C@H]1[C@@H](C=O)CCC[C@@H]1/C=N/O)c1ncon1:

| conformer | shape | relative energy (kcal/mol) |
| --- | --- | --- |
| 1 | C1-N2-C3-O4 -89°; N2-C3-O4-C5 78°; C3-O4-C5-C6 89°; C5-C6-C7-O8 141°; C11-C12-C13-N14 -104°; O4 on C5 equatorial; C7 on C6 axial; C13 on C12 equatorial; hydrogen bond O15-H···N20 2.18 Å | 0.00 |
| 2 | C1-N2-C3-O4 -64°; N2-C3-O4-C5 -87°; C3-O4-C5-C6 107°; C5-C6-C7-O8 139°; C11-C12-C13-N14 -104°; O4 on C5 equatorial; C7 on C6 axial; C13 on C12 equatorial | 1.91 |
| 3 | C1-N2-C3-O4 -69°; N2-C3-O4-C5 -165°; C3-O4-C5-C6 97°; C5-C6-C7-O8 133°; C11-C12-C13-N14 -106°; O4 on C5 equatorial; C7 on C6 axial; C13 on C12 equatorial | 2.25 |
| 4 | C1-N2-C3-O4 -66°; N2-C3-O4-C5 -79°; C3-O4-C5-C6 99°; C5-C6-C7-O8 -129°; C11-C12-C13-N14 -3°; O4 on C5 equatorial; C7 on C6 axial; C13 on C12 equatorial | 2.60 |
| 5 | C1-N2-C3-O4 -101°; N2-C3-O4-C5 58°; C3-O4-C5-C6 75°; C5-C6-C7-O8 -129°; C11-C12-C13-N14 -3°; O4 on C5 equatorial; C7 on C6 axial; C13 on C12 equatorial | 4.89 |

CN(CO[C@@H]1[C@@H](/C=N/O)CCC[C@H]1C=O)c1ncon1:

| conformer | shape | relative energy (kcal/mol) |
| --- | --- | --- |
| 1 | C1-N2-C3-O4 -103°; N2-C3-O4-C5 51°; C3-O4-C5-C6 -131°; C5-C6-C7-N8 105°; C7-N8-O9-H29 174°; O4 on C5 equatorial; C7 on C6 equatorial; C14 on C13 equatorial | 0.00 |
| 2 | C1-N2-C3-O4 -73°; N2-C3-O4-C5 -73°; C3-O4-C5-C6 -93°; C5-C6-C7-N8 -121°; C7-N8-O9-H29 -180°; O4 on C5 equatorial; C7 on C6 equatorial; C14 on C13 equatorial | 0.03 |
| 3 | C1-N2-C3-O4 77°; N2-C3-O4-C5 69°; C3-O4-C5-C6 -134°; C5-C6-C7-N8 -124°; C7-N8-O9-H29 179°; O4 on C5 equatorial; C7 on C6 equatorial; C14 on C13 equatorial | 0.24 |
| 4 | C1-N2-C3-O4 -55°; N2-C3-O4-C5 -122°; C3-O4-C5-C6 71°; C5-C6-C7-N8 -127°; C7-N8-O9-H29 -167°; O4 on C5 equatorial; C7 on C6 equatorial; C14 on C13 equatorial | 1.01 |
| 5 | C1-N2-C3-O4 71°; N2-C3-O4-C5 -176°; C3-O4-C5-C6 -108°; C5-C6-C7-N8 117°; C7-N8-O9-H29 -180°; O4 on C5 equatorial; C7 on C6 equatorial; C14 on C13 equatorial | 1.60 |

CC#CC(=O)CC(=O)c1cccs1:

| conformer | shape | relative energy (kcal/mol) |
| --- | --- | --- |
| 1 | C3-C4-C6-C7 60°; C4-C6-C7-O8 -110°; C6-C7-C9-C10 1° | 0.00 |
| 2 | C3-C4-C6-C7 57°; C4-C6-C7-O8 -112°; C6-C7-C9-C10 1° | 0.01 |
| 3 | C3-C4-C6-C7 62°; C4-C6-C7-O8 -110°; C6-C7-C9-C10 0° | 0.01 |
| 4 | C3-C4-C6-C7 58°; C4-C6-C7-O8 -112°; C6-C7-C9-C10 2° | 0.03 |
| 5 | C3-C4-C6-C7 -62°; C4-C6-C7-O8 110°; C6-C7-C9-C10 1° | 0.03 |

OC/C=C/c1ccc(F)cc1:

| conformer | shape | relative energy (kcal/mol) |
| --- | --- | --- |
| 1 | H12-O1-C2-C3 -56°; O1-C2-C3-C4 119°; C3-C4-C5-C6 -178° | 0.00 |
| 2 | H12-O1-C2-C3 -64°; O1-C2-C3-C4 -6°; C3-C4-C5-C6 166° | 0.49 |
| 3 | H12-O1-C2-C3 177°; O1-C2-C3-C4 0°; C3-C4-C5-C6 -12° | 0.87 |
| 4 | H12-O1-C2-C3 170°; O1-C2-C3-C4 123°; C3-C4-C5-C6 -175° | 1.23 |
| 5 | H12-O1-C2-C3 -64°; O1-C2-C3-C4 -116°; C3-C4-C5-C6 -166° | 1.51 |

OC/C=C\c1ccc(F)cc1:

| conformer | shape | relative energy (kcal/mol) |
| --- | --- | --- |
| 1 | H12-O1-C2-C3 -51°; O1-C2-C3-C4 -88°; C3-C4-C5-C6 -148° | 0.00 |
| 2 | H12-O1-C2-C3 -62°; O1-C2-C3-C4 138°; C3-C4-C5-C6 -143° | 0.03 |
| 3 | H12-O1-C2-C3 -170°; O1-C2-C3-C4 -96°; C3-C4-C5-C6 -143° | 0.47 |
| 4 | H12-O1-C2-C3 55°; O1-C2-C3-C4 -50°; C3-C4-C5-C6 147° | 2.09 |

N=C(Cc1cccs1)OCCN:

| conformer | shape | relative energy (kcal/mol) |
| --- | --- | --- |
| 1 | N1-C2-C3-C4 6°; C2-C3-C4-C5 -92°; N1-C2-O9-C10 0°; C2-O9-C10-C11 -178°; O9-C10-C11-N12 63° | 0.00 |
| 2 | N1-C2-C3-C4 -2°; C2-C3-C4-C5 -93°; N1-C2-O9-C10 -1°; C2-O9-C10-C11 177°; O9-C10-C11-N12 64° | 0.07 |
| 3 | N1-C2-C3-C4 6°; C2-C3-C4-C5 -95°; N1-C2-O9-C10 0°; C2-O9-C10-C11 -85°; O9-C10-C11-N12 -63° | 0.54 |
| 4 | N1-C2-C3-C4 -6°; C2-C3-C4-C5 93°; N1-C2-O9-C10 -1°; C2-O9-C10-C11 179°; O9-C10-C11-N12 179° | 0.90 |
| 5 | N1-C2-C3-C4 118°; C2-C3-C4-C5 -101°; N1-C2-O9-C10 -4°; C2-O9-C10-C11 -170°; O9-C10-C11-N12 66° | 0.93 |